# Geometry and vibrations of C[Si](C)(C)/N=C/C=C\OC(F)(F)F, C7H12F3NOSi, calculated (gas phase, Å, at the energy minimum)

Vibrational wavenumbers, cm⁻¹: 12, 21, 47, 66, 116, 128, 143, 154, 160, 167, 171, 198, 203, 231, 306, 307, 372, 425, 452, 478, 554, 622, 626, 636, 675, 694, 706, 721, 766, 772, 781, 809, 865, 866, 884, 917, 949, 992, 1061, 1167, 1217, 1242, 1276, 1287, 1289, 1294, 1323, 1384, 1446, 1456, 1460, 1460, 1468, 1470, 1478, 1678, 1709, 3016, 3026, 3031, 3032, 3108, 3109, 3114, 3115, 3121, 3122, 3210, 3229
Zero-point energy: 116.4 kcal/mol
Entropy at 298.15 K (vibrations below 60 cm^-1 counted as 60): 538.8 J/(mol K)
Rotational constants (GHz): 1.592, 0.225, 0.218

25
C[Si](C)(C)/N=C/C=C\OC(F)(F)F C7H12F3NOSi
H 1.354 -0.221 -2.126
C -1.052 -0.948 1.729
H 0.583 -0.677 0.321
H 0.294 3.915 -1.674
F 1.178 -3.340 4.071
H 0.604 3.407 -0.013
H -1.570 0.297 -3.056
O 0.731 -2.448 2.082
H 1.831 1.380 -2.678
H -1.008 -2.447 3.245
H -2.422 1.742 -2.513
H -1.050 3.707 -0.547
C 1.126 -3.548 2.755
H -2.026 -0.588 2.024
C 1.419 0.827 -1.832
H -1.089 1.882 -3.663
C -0.084 3.304 -0.853
F 2.327 -3.873 2.329
N -0.965 0.682 -0.006
Si -0.251 1.524 -1.366
C -1.443 1.345 -2.782
C -0.522 -1.962 2.412
H 2.135 0.904 -1.012
F 0.304 -4.578 2.555
C -0.402 -0.285 0.600